# Reaction enthalpies from bond strengths (calculated, gas phase, 298.15 K, bond dissociation enthalpies in kJ/mol, ±2 kJ/mol)

CC(=O)Oc1ccc(CF)cc1 + N (ammonia) -> Nc1ccc(CF)cc1 + CC(=O)O (acetic acid); broken C-O in CC(=O)Oc1ccc(CF)cc1 417.7, N-H in N (ammonia) 448.6; formed C-N in Nc1ccc(CF)cc1 438.5, O-H in CC(=O)O (acetic acid) 457.3; ΔH 866.3 - 895.8 = -29.5 kJ/mol